Computed conformers (gas phase, atoms numbered as in the SMILES, hydrogens last, from a machine-learned potential, ±0.4 kJ/mol):

CC(=O)Oc1c(F)cccc1CN:

| conformer | shape | energy above the lowest (kJ/mol) |
| --- | --- | --- |
| 1 | C1-C2-O4-C5 176°; C2-O4-C5-C6 -96°; C10-C11-C12-N13 83°; C11-C12-N13-H22 53°; hydrogen bond N13-H···O3 2.29 Å | 0.0 |
| 2 | C1-C2-O4-C5 178°; C2-O4-C5-C6 -108°; C10-C11-C12-N13 67°; C11-C12-N13-H22 64° | 2.2 |
| 3 | C1-C2-O4-C5 -176°; C2-O4-C5-C6 80°; C10-C11-C12-N13 1°; C11-C12-N13-H22 -60° | 4.7 |
| 4 | C1-C2-O4-C5 -177°; C2-O4-C5-C6 87°; C10-C11-C12-N13 1°; C11-C12-N13-H22 -60° | 4.8 |
| 5 | C1-C2-O4-C5 4°; C2-O4-C5-C6 -82°; C10-C11-C12-N13 105°; C11-C12-N13-H22 169° | 14.6 |

O=C(O)n1ccc(CCC[C@@H]2C[C@@H]2CNc2ccccc2)c1:

| conformer | shape | energy above the lowest (kJ/mol) |
| --- | --- | --- |
| 1 | O1-C2-O3-H23 1°; O1-C2-N4-C5 0°; C6-C7-C8-C9 -102°; C7-C8-C9-C10 61°; C8-C9-C10-C11 -168° | 0.0 |
| 2 | O1-C2-O3-H23 0°; O1-C2-N4-C5 180°; C6-C7-C8-C9 65°; C7-C8-C9-C10 -179°; C8-C9-C10-C11 180° | 4.0 |
| 3 | O1-C2-O3-H23 0°; O1-C2-N4-C5 180°; C6-C7-C8-C9 64°; C7-C8-C9-C10 -177°; C8-C9-C10-C11 -178° | 4.1 |
| 4 | O1-C2-O3-H23 0°; O1-C2-N4-C5 0°; C6-C7-C8-C9 -59°; C7-C8-C9-C10 -60°; C8-C9-C10-C11 178° | 4.4 |

CC(=O)OCCCCC(N)=O:

| conformer | shape | energy above the lowest (kJ/mol) |
| --- | --- | --- |
| 1 | C1-C2-O4-C5 -180°; C2-O4-C5-C6 100°; O4-C5-C6-C7 -66°; C5-C6-C7-C8 -69°; C6-C7-C8-C9 169°; hydrogen bond N10-H···O3 2.14 Å | 0.0 |
| 2 | C1-C2-O4-C5 178°; C2-O4-C5-C6 -81°; O4-C5-C6-C7 167°; C5-C6-C7-C8 -75°; C6-C7-C8-C9 80° | 6.9 |
| 3 | C1-C2-O4-C5 171°; C2-O4-C5-C6 -76°; O4-C5-C6-C7 -60°; C5-C6-C7-C8 155°; C6-C7-C8-C9 -68° | 7.1 |
| 4 | C1-C2-O4-C5 -179°; C2-O4-C5-C6 -178°; O4-C5-C6-C7 77°; C5-C6-C7-C8 -67°; C6-C7-C8-C9 -64° | 9.3 |
| 5 | C1-C2-O4-C5 179°; C2-O4-C5-C6 -180°; O4-C5-C6-C7 180°; C5-C6-C7-C8 -177°; C6-C7-C8-C9 69° | 11.3 |

C#CCC(C=O)CC#C:

| conformer | shape | energy above the lowest (kJ/mol) |
| --- | --- | --- |
| 1 | C2-C3-C4-C5 174°; C3-C4-C5-O6 -10°; C3-C4-C7-C8 -63° | 0.0 |
| 2 | C2-C3-C4-C5 174°; C3-C4-C5-O6 -2°; C3-C4-C7-C8 174° | 1.3 |
| 3 | C2-C3-C4-C5 69°; C3-C4-C5-O6 19°; C3-C4-C7-C8 -63° | 4.8 |
| 4 | C2-C3-C4-C5 -73°; C3-C4-C5-O6 -20°; C3-C4-C7-C8 170° | 5.3 |
| 5 | C2-C3-C4-C5 60°; C3-C4-C5-O6 -153°; C3-C4-C7-C8 59° | 6.9 |

O=C(Nc1ccc2ncccc2c1)C1CCNCC1:

| conformer | shape | energy above the lowest (kJ/mol) |
| --- | --- | --- |
| 1 | O1-C2-N3-C4 -4°; C2-N3-C4-C5 -175°; O1-C2-C14-C15 89°; C2 on C14 equatorial | 0.0 |
| 2 | O1-C2-N3-C4 -3°; C2-N3-C4-C5 -176°; O1-C2-C14-C15 78°; C2 on C14 equatorial | 1.1 |
| 3 | O1-C2-N3-C4 0°; C2-N3-C4-C5 -179°; O1-C2-C14-C15 -115°; C2 on C14 equatorial | 1.8 |
| 4 | O1-C2-N3-C4 -3°; C2-N3-C4-C5 0°; O1-C2-C14-C15 80°; C2 on C14 equatorial | 4.7 |
| 5 | O1-C2-N3-C4 1°; C2-N3-C4-C5 180°; O1-C2-C14-C15 -177°; C2 on C14 equatorial | 4.7 |

OB(O)[C@@H]1CC[C@@]2(F)CCCCC[C@H]2C1:

| conformer | shape | energy above the lowest (kJ/mol) |
| --- | --- | --- |
| 1 | H16-O1-B2-O3 -180°; O1-B2-O3-H17 -180°; O1-B2-C4-C5 8°; B2 on C4 equatorial; F8 on C7 axial; C9 on C7 equatorial; C13 on C14 axial | 0.0 |
| 2 | H16-O1-B2-O3 0°; O1-B2-O3-H17 180°; O1-B2-C4-C5 68° | 2.3 |
| 3 | H16-O1-B2-O3 0°; O1-B2-O3-H17 1°; O1-B2-C4-C5 11°; B2 on C4 equatorial; F8 on C7 axial; C9 on C7 equatorial; C13 on C14 axial | 3.7 |
| 4 | H16-O1-B2-O3 0°; O1-B2-O3-H17 0°; O1-B2-C4-C5 121° | 11.1 |
| 5 | H16-O1-B2-O3 0°; O1-B2-O3-H17 1°; O1-B2-C4-C5 15° | 13.0 |